# Computed conformers of O=C(N[C@@H]1C[C@H]2CCCC[C@@H]2O1)[C@@H]1S[C@@H]2CNCC[C@@H]21 (gas phase, atoms numbered as in the SMILES, hydrogens last, ±0.1 kcal/mol)

conformer	shape	relative energy (kcal/mol)
1	O1-C2-N3-C4 1°; C2-N3-C4-C5 -75°; O1-C2-C13-S14 -179°	0.00
2	O1-C2-N3-C4 -14°; C2-N3-C4-C5 51°; O1-C2-C13-S14 179°	0.55
3	O1-C2-N3-C4 -1°; C2-N3-C4-C5 -75°; O1-C2-C13-S14 -178°	0.78
4	O1-C2-N3-C4 3°; C2-N3-C4-C5 -110°; O1-C2-C13-S14 177°	0.81
5	O1-C2-N3-C4 -1°; C2-N3-C4-C5 -76°; O1-C2-C13-S14 -177°	2.49